Proton affinities (calculated, isolated molecules, 298.15 K, from a machine-learned potential, ±0.02 eV)

COC(=O)CCON=O:

| ion formed | atom | proton affinity (eV) |
| --- | --- | --- |
| COC(=[OH+])CCON=O | O | 8.834 |
| C[OH+]C(=O)CCON=O | O | 7.510 |

COC(=O)CCS(C)=O:

| ion formed | atom | proton affinity (eV) |
| --- | --- | --- |
| COC(=O)CCS(C)=[OH+] | O | 9.620 |

COC(=O)CC[SiH3]:

| ion formed | atom | proton affinity (eV) |
| --- | --- | --- |
| COC(=[OH+])CC[SiH3] | O | 8.517 |

COC(=O)CCc1ccc(C#N)cc1:

| ion formed | atom | proton affinity (eV) |
| --- | --- | --- |
| COC(=[OH+])CCc1ccc(C#N)cc1 | O | 8.623 |
| COC(=O)CCc1ccc(C#[NH+])cc1 | N | 8.615 |
| C[OH+]C(=O)CCc1ccc(C#N)cc1 | O | 7.594 |

COCCBr:

| ion formed | atom | proton affinity (eV) |
| --- | --- | --- |
| C[OH+]CCBr | O | 8.378 |

COCCC#N:

| ion formed | atom | proton affinity (eV) |
| --- | --- | --- |
| COCCC#[NH+] | N | 8.344 |
| C[OH+]CCC#N | O | 8.054 |

COCCC(N)=O:

| ion formed | atom | proton affinity (eV) |
| --- | --- | --- |
| COCCC(N)=[OH+] | O | 9.512 |

COCCC1CC1:

| ion formed | atom | proton affinity (eV) |
| --- | --- | --- |
| C[OH+]CCC1CC1 | O | 8.731 |

COCCCC(C)(C)C:

| ion formed | atom | proton affinity (eV) |
| --- | --- | --- |
| C[OH+]CCCC(C)(C)C | O | 8.565 |

COCCCC(C)=O:

| ion formed | atom | proton affinity (eV) |
| --- | --- | --- |
| COCCCC(C)=[OH+] | O | 9.491 |

COCCCC(C)C:

| ion formed | atom | proton affinity (eV) |
| --- | --- | --- |
| C[OH+]CCCC(C)C | O | 8.546 |

COCCCC(N)=O:

| ion formed | atom | proton affinity (eV) |
| --- | --- | --- |
| COCCCC(N)=[OH+] | O | 9.807 |